## Geometry and vibrations of N#Cc1ccc(N)cc1, C7H6N2 (calculated, gas phase, Å, at the energy minimum)

15
N#Cc1ccc(N)cc1
H 0.620 -2.466 -0.245
C -1.045 -1.154 0.090
C 0.301 -1.439 -0.148
C 1.223 -0.413 -0.257
C 0.820 0.921 -0.129
C -1.997 -2.216 0.206
H 1.481 2.826 0.131
H 2.263 -0.641 -0.445
H -2.493 0.401 0.397
N 1.734 1.949 -0.291
C -0.530 1.201 0.104
C -1.453 0.176 0.214
H 2.695 1.705 -0.125
N -2.765 -3.079 0.300
H -0.854 2.229 0.198

Frequencies (harmonic, cm-1): 103, 150, 253, 325, 377, 412, 415, 469, 538, 548, 560, 660, 714, 730, 831, 842, 851, 963, 978, 1033, 1086, 1147, 1196, 1228, 1322, 1323, 1358, 1468, 1556, 1622, 1656, 1675, 2276, 3183, 3184, 3209, 3210, 3582, 3689
Zero-point energy: 3.144 eV
Entropy at 298.15 K (vibrations below 60 cm^-1 counted as 60): 356.6 J/(mol K)
Rotational constants (GHz): 5.625, 0.995, 0.846